Conformers, computed (isolated molecules, atoms numbered as in the SMILES, hydrogens last, machine-learned potential, ±0.4 kJ/mol)

CC(=O)n1nc(C)nc1O:

conformer: shape | relative energy (kJ/mol)
1: C1-C2-N4-N5 0°; N8-C9-O10-H17 -180°; hydrogen bond O10-H···O3 1.81 Å | 0.00
2: C1-C2-N4-N5 0°; N8-C9-O10-H17 0° | 22.77
3: C1-C2-N4-N5 0°; N8-C9-O10-H17 0° | 27.08

CC(=O)n1nc(CCO)cc1NC(=O)c1nnc(C(C)(C)C)o1:

1: C1-C2-N4-N5 0°; N5-C6-C7-C8 116°; C6-C7-C8-O9 69°; C7-C8-O9-H31 -172°; C10-C11-N12-C13 1°; hydrogen bond N12-H···O3 1.96 Å | 0.00
2: C1-C2-N4-N5 0°; N5-C6-C7-C8 109°; C6-C7-C8-O9 178°; C7-C8-O9-H31 179°; C10-C11-N12-C13 1°; hydrogen bond N12-H···O3 1.96 Å | 0.20
3: C1-C2-N4-N5 0°; N5-C6-C7-C8 -16°; C6-C7-C8-O9 65°; C7-C8-O9-H31 -61°; C10-C11-N12-C13 -1°; hydrogen bond O9-H···N5 2.10 Å; hydrogen bond N12-H···O3 1.92 Å | 1.77
4: C1-C2-N4-N5 -1°; N5-C6-C7-C8 -120°; C6-C7-C8-O9 -67°; C7-C8-O9-H31 -70°; C10-C11-N12-C13 2°; hydrogen bond N12-H···O3 1.96 Å | 2.41
5: C1-C2-N4-N5 0°; N5-C6-C7-C8 -15°; C6-C7-C8-O9 177°; C7-C8-O9-H31 66°; C10-C11-N12-C13 -1°; hydrogen bond N12-H···O3 1.96 Å | 2.52